Bonds broken and formed, calculated (isolated molecules, 298.15 K, bond dissociation enthalpies in kcal/mol, ±0.6 kcal/mol)

CS(=O)(=O)C1CCCCC1c1ccccc1 + chloromethane, CCl → dimethyl sulfone, CS(C)(=O)=O + ClC1CCCCC1c1ccccc1: ΔH -1.6 kcal/mol
  broken: S-C in CS(=O)(=O)C1CCCCC1c1ccccc1 72.7, C-Cl in chloromethane, CCl 83.6
  formed: S-C in dimethyl sulfone, CS(C)(=O)=O 72.3, C-Cl in ClC1CCCCC1c1ccccc1 85.6

CC(C)(C)c1cc(S(C)(=O)=O)[nH]n1 + hydrogen bromide, Br → CC(C)(Br)c1cc(S(C)(=O)=O)[nH]n1 + methane, C: ΔH 0.5 kcal/mol
  broken: C-C in CC(C)(C)c1cc(S(C)(=O)=O)[nH]n1 77.8, Br-H in hydrogen bromide, Br 87.2
  formed: C-Br in CC(C)(Br)c1cc(S(C)(=O)=O)[nH]n1 59.8, C-H in methane, C 104.7